**Calculated enthalpies of isomers (gas phase, 298.15 K)**

C15H21NO3S (±0.3 kcal/mol):

isomer: relative enthalpy (kcal/mol)
- CS(=O)(=O)[C@H]1[C@@H]2CCC[C@H]2CC[C@H]1Oc1cccnc1: 0.0
- CS(=O)(=O)[C@H]1[C@H]2CCC[C@H]2CC[C@H]1Oc1cccnc1: 2.7
- CS(=O)(=O)[C@H]1[C@H]2CCC[C@@H]2CC[C@@H]1Oc1cccnc1: 3.3
- CS(=O)(=O)[C@H]1[C@H]2CCC[C@@H]2CC[C@H]1Oc1cccnc1: 5.7

C6H12O3 (±0.19 kcal/mol):

- CO[C@H]1CCC[C@H](O)O1: 0.0
- CO[C@H]1CCC[C@@H](O)O1: 1.1

C10H22BNO3 (±0.2 kcal/mol):

- C[C@H](CCCO)[C@@H]1C[C@](C)(B(O)O)[C@H]1N: 0.0
- C[C@H](CCCO)[C@H]1C[C@](C)(B(O)O)[C@H]1N: 2.8
- C[C@H](CCCO)[C@H]1C[C@@](C)(B(O)O)[C@H]1N: 0.1
- C[C@H](CCCO)[C@@H]1C[C@](C)(B(O)O)[C@@H]1N: 2.9

C9H14F3NOS (±0.2 kcal/mol):

- FC(F)(F)O[C@H]1C[C@H]2CCCCS[C@@H]2N1: 3.9
- FC(F)(F)O[C@H]1C[C@@H]2CCCCS[C@H]2N1: 3.5
- FC(F)(F)O[C@H]1C[C@@H]2CCCCS[C@@H]2N1: 0.0
- FC(F)(F)O[C@H]1C[C@H]2CCCCS[C@H]2N1: 2.6

C13H14O (±0.6 kcal/mol):

- CC#C[C@H](O)/C=C/c1ccc(C)cc1: 48.5
- CCc1ccc(OC)c2ccccc12: 0.0
- C=CCC1=C[C@H](Oc2ccccc2)C1: 54.4

C9H16O2 (±0.2 kcal/mol):

- C1CC[C@H]2CCCO[C@H]2OC1: 1.2
- C1CC[C@H]2CCCO[C@@H]2OC1: 0.0